# Reaction energies, calculated (gas phase, 298.15 K, ±0.5 to 1 kcal/mol)

{"reaction": "CS(=O)(=O)c1ccc(C(F)(F)F)c([N+](=O)[O-])c1 + O[N+](=O)[O-] → CS(=O)(=O)c1cc([N+](=O)[O-])c(C(F)(F)F)c([N+](=O)[O-])c1 + O", "type": "nitration of the aromatic ring with nitric acid", "delta_h_kcal_per_mol": -16.8, "delta_g_kcal_per_mol": -15.2}
{"reaction": "CS(=O)(=O)c1ccc(C(F)(F)F)c([N+](=O)[O-])c1 + ClCl → CS(=O)(=O)c1ccc(C(F)(F)F)c([N+](=O)[O-])c1Cl + Cl", "type": "chlorination of the aromatic ring", "delta_h_kcal_per_mol": -21.4, "delta_g_kcal_per_mol": -20.8}
{"reaction": "CS(=O)(=O)c1ccc(C(F)(F)F)c([N+](=O)[O-])c1 + ClCl → CS(=O)(=O)c1cc([N+](=O)[O-])c(C(F)(F)F)cc1Cl + Cl", "type": "chlorination of the aromatic ring", "delta_h_kcal_per_mol": -24.3, "delta_g_kcal_per_mol": -23.4}
{"reaction": "CS(=O)(=O)c1ccc(C(F)(F)F)c([N+](=O)[O-])c1 + ClCl → O=[N+]([O-])c1cc(S(=O)(=O)CCl)ccc1C(F)(F)F + Cl", "type": "chlorination of a saturated carbon", "delta_h_kcal_per_mol": -22.7, "delta_g_kcal_per_mol": -21.7}
{"reaction": "CS(=O)(=O)c1ccc(C(F)(F)F)c([N+](=O)[O-])c1 + O[N+](=O)[O-] → CS(=O)(=O)c1ccc(C(F)(F)F)c([N+](=O)[O-])c1[N+](=O)[O-] + O", "type": "nitration of the aromatic ring with nitric acid", "delta_h_kcal_per_mol": -15.7, "delta_g_kcal_per_mol": -13.7}
{"reaction": "CS(=O)(=O)c1ccc(C(F)(F)F)c([N+](=O)[O-])c1 + C → Cc1ccc(S(C)(=O)=O)cc1[N+](=O)[O-] + FC(F)F", "type": "exchange of groups with methane", "delta_h_kcal_per_mol": -3.2, "delta_g_kcal_per_mol": -5.2}
{"reaction": "CS(=O)(=O)c1ccc(C(F)(F)F)c([N+](=O)[O-])c1 + 3 [H][H] → CS(=O)(=O)c1ccc(C(F)(F)F)c(N)c1 + 2 O", "type": "reduction of the nitro group with hydrogen", "delta_h_kcal_per_mol": -121.2, "delta_g_kcal_per_mol": -118.0}
{"reaction": "O=Cc1cc(Br)on1 + Cl → O=Cc1cc(Cl)on1 + Br", "type": "exchange of bromine for chlorine", "delta_h_kcal_per_mol": 0.8, "delta_g_kcal_per_mol": 0.8}
{"reaction": "O=Cc1cc(Br)on1 + C#N → N#CC(O)c1cc(Br)on1", "type": "addition of hydrogen cyanide to the carbonyl group", "delta_h_kcal_per_mol": -10.2, "delta_g_kcal_per_mol": 0.6}
{"reaction": "O=Cc1cc(Br)on1 + O → OC(O)c1cc(Br)on1", "type": "hydration of the carbonyl group", "delta_h_kcal_per_mol": -5.9, "delta_g_kcal_per_mol": 5.2}
{"reaction": "O=Cc1cc(Br)on1 + CN → CN=Cc1cc(Br)on1 + O", "type": "imine formation with methylamine", "delta_h_kcal_per_mol": -8.2, "delta_g_kcal_per_mol": -6.9}
{"reaction": "O=Cc1cc(Br)on1 + O[N+](=O)[O-] → O=Cc1noc(Br)c1[N+](=O)[O-] + O", "type": "nitration of the aromatic ring with nitric acid", "delta_h_kcal_per_mol": -15.7, "delta_g_kcal_per_mol": -14.5}
{"reaction": "O=Cc1cc(Br)on1 + [H][H] → OCc1cc(Br)on1", "type": "hydrogenation of the C=O bond", "delta_h_kcal_per_mol": -18.2, "delta_g_kcal_per_mol": -9.9}
{"reaction": "O=Cc1cc(Br)on1 + CO → COC(O)c1cc(Br)on1", "type": "addition of methanol to the carbonyl group", "delta_h_kcal_per_mol": -11.0, "delta_g_kcal_per_mol": 1.4}
{"reaction": "[N-]=[N+]=NC=CC=O + CN → CN=CC=CN=[N+]=[N-] + O", "type": "imine formation with methylamine", "delta_h_kcal_per_mol": -5.5, "delta_g_kcal_per_mol": -4.3}
{"reaction": "[N-]=[N+]=NC=CC=O + Br → [N-]=[N+]=NCC(Br)C=O", "type": "addition of hydrogen bromide to the C=C bond", "delta_h_kcal_per_mol": -8.9, "delta_g_kcal_per_mol": 1.8}
{"reaction": "[N-]=[N+]=NC=CC=O + Br → [N-]=[N+]=NC(Br)CC=O", "type": "addition of hydrogen bromide to the C=C bond", "delta_h_kcal_per_mol": -10.7, "delta_g_kcal_per_mol": -0.2}
{"reaction": "[N-]=[N+]=NC=CC=O + BrBr → [N-]=[N+]=NC(Br)C(Br)C=O", "type": "addition of bromine to the C=C bond", "delta_h_kcal_per_mol": -18.1, "delta_g_kcal_per_mol": -7.2}
{"reaction": "[N-]=[N+]=NC=CC=O + Cl → [N-]=[N+]=NC(Cl)CC=O", "type": "addition of hydrogen chloride to the C=C bond", "delta_h_kcal_per_mol": -8.8, "delta_g_kcal_per_mol": 1.6}
{"reaction": "[N-]=[N+]=NC=CC=O + OO → [N-]=[N+]=NC=CC(=O)O + O", "type": "oxidation of the C(=O)-H group with hydrogen peroxide", "delta_h_kcal_per_mol": -87.4, "delta_g_kcal_per_mol": -86.1}
{"reaction": "[N-]=[N+]=NC=CC=O + Cl → [N-]=[N+]=NCC(Cl)C=O", "type": "addition of hydrogen chloride to the C=C bond", "delta_h_kcal_per_mol": -6.1, "delta_g_kcal_per_mol": 4.4}
{"reaction": "[N-]=[N+]=NC=CC=O + [H][H] → [N-]=[N+]=NC=CCO", "type": "hydrogenation of the C=O bond", "delta_h_kcal_per_mol": -13.5, "delta_g_kcal_per_mol": -5.3}
{"reaction": "CCNC(=O)NCCN + C → CC + CNC(=O)NCCN", "type": "exchange of groups with methane", "delta_h_kcal_per_mol": 4.2, "delta_g_kcal_per_mol": 3.3}
{"reaction": "CCNC(=O)NCCN + O → CCN + NCCNC(=O)O", "type": "hydrolysis of the C(=O)-N bond", "delta_h_kcal_per_mol": 3.3, "delta_g_kcal_per_mol": 1.4}
{"reaction": "CCNC(=O)NCCN + O → CCNC(=O)O + NCCN", "type": "hydrolysis of the C(=O)-N bond", "delta_h_kcal_per_mol": 3.9, "delta_g_kcal_per_mol": 1.8}
{"reaction": "CCNC(=O)NCCN + ClCl → CCNC(=O)NC(Cl)CN + Cl", "type": "chlorination of a saturated carbon", "delta_h_kcal_per_mol": -34.0, "delta_g_kcal_per_mol": -34.1}
{"reaction": "CCNC(=O)NCCN + ClCl → CC(Cl)NC(=O)NCCN + Cl", "type": "chlorination of a saturated carbon", "delta_h_kcal_per_mol": -34.2, "delta_g_kcal_per_mol": -33.2}